# Heats of reaction (calculated, isolated molecules, 298.15 K, machine-learned potential, ±3 kJ/mol)

reaction: heat of reaction (kJ/mol)
COC(=O)CC1CC1 + C (methane) ⇌ CC1CC1 (methylcyclopropane) + COC(C)=O (methyl acetate): 9
COC(=O)CC1CC1 + ClCl (chlorine) ⇌ COC(=O)C(Cl)C1CC1 + Cl (hydrogen chloride): -113
COC(=O)CC1CC1 + [H][H] (hydrogen) ⇌ CCCCC(=O)OC: -154
COC(=O)CC1CC1 + [H][H] (hydrogen) ⇌ COC(=O)CC(C)C: -161
COC(=O)CC1CC1 + ClCl (chlorine) ⇌ COC(=O)CC1(Cl)CC1 + Cl (hydrogen chloride): -121
COC(=O)CC1CC1 + C (methane) ⇌ CCC1CC1 (ethylcyclopropane) + COC=O (methyl formate): 38
COC(=O)CC1CC1 + O (water) ⇌ CO (methanol) + O=C(O)CC1CC1 (carboxymethylcyclopropane): 20
O=Cc1cncc(C=O)c1 + O[N+](=O)[O-] (nitric acid) ⇌ O=Cc1cncc(C=O)c1[N+](=O)[O-] + O (water): -76
O=Cc1cncc(C=O)c1 + ClCl (chlorine) ⇌ O=Cc1cncc(C=O)c1Cl + Cl (hydrogen chloride): -104
O=Cc1cncc(C=O)c1 + C (methane) ⇌ C=O (formaldehyde) + Cc1cncc(C=O)c1: 41
O=Cc1cncc(C=O)c1 + NO (hydroxylamine) ⇌ O=Cc1cncc(C=NO)c1 + O (water): -57
O=Cc1cncc(C=O)c1 + O (water) ⇌ O=Cc1cncc(C(O)O)c1: -21
O=Cc1cncc(C=O)c1 + CO (methanol) ⇌ COC(O)c1cncc(C=O)c1: -42
O=Cc1cncc(C=O)c1 + C#N (hydrogen cyanide) ⇌ N#CC(O)c1cncc(C=O)c1: -37
O=Cc1cncc(C=O)c1 + [H][H] (hydrogen) ⇌ O=Cc1cncc(CO)c1: -65
O=Cc1ccc2cc[nH]c2c1 + O[N+](=O)[O-] (nitric acid) ⇌ O=Cc1ccc2c([N+](=O)[O-])c[nH]c2c1 + O (water): -124
O=Cc1ccc2cc[nH]c2c1 + O[N+](=O)[O-] (nitric acid) ⇌ O=Cc1ccc2cc([N+](=O)[O-])[nH]c2c1 + O (water): -118
O=Cc1ccc2cc[nH]c2c1 + O (water) ⇌ OC(O)c1ccc2cc[nH]c2c1: -9
O=Cc1ccc2cc[nH]c2c1 + C#N (hydrogen cyanide) ⇌ N#CC(O)c1ccc2cc[nH]c2c1: -36
O=Cc1ccc2cc[nH]c2c1 + ClCl (chlorine) ⇌ O=Cc1ccc2cc(Cl)[nH]c2c1 + Cl (hydrogen chloride): -114
O=Cc1ccc2cc[nH]c2c1 + CO (methanol) ⇌ COC(O)c1ccc2cc[nH]c2c1: -29
O=Cc1ccc2cc[nH]c2c1 + ClCl (chlorine) ⇌ O=Cc1ccc2c(Cl)c[nH]c2c1 + Cl (hydrogen chloride): -112
O=Cc1ccc2cc[nH]c2c1 + C (methane) ⇌ C=O (formaldehyde) + Cc1ccc2cc[nH]c2c1: 60
c1nc2c([nH]1)CCC2 + ClCl (chlorine) ⇌ ClC1CCc2nc[nH]c21 + Cl (hydrogen chloride): -131
c1nc2c([nH]1)CCC2 + ClCl (chlorine) ⇌ Clc1nc2c([nH]1)CCC2 + Cl (hydrogen chloride): -117
c1nc2c([nH]1)CCC2 + ClCl (chlorine) ⇌ ClC1CCc2[nH]cnc21 + Cl (hydrogen chloride): -130
c1nc2c([nH]1)CCC2 + O[N+](=O)[O-] (nitric acid) ⇌ O=[N+]([O-])c1nc2c([nH]1)CCC2 + O (water): -118
CSc1cc(S)[nH]n1 + ClCl (chlorine) ⇌ CSc1n[nH]c(S)c1Cl + Cl (hydrogen chloride): -109
CSc1cc(S)[nH]n1 + OO (hydrogen peroxide) ⇌ CS(=O)c1cc(S)[nH]n1 + O (water): -202
CSc1cc(S)[nH]n1 + O[N+](=O)[O-] (nitric acid) ⇌ CSc1n[nH]c(S)c1[N+](=O)[O-] + O (water): -122
CSc1cc(S)[nH]n1 + ClCl (chlorine) ⇌ Sc1cc(SCCl)n[nH]1 + Cl (hydrogen chloride): -109
CC(C)CCc1cccc(CO)c1 + ClCl (chlorine) ⇌ CC(CCl)CCc1cccc(CO)c1 + Cl (hydrogen chloride): -125
CC(C)CCc1cccc(CO)c1 + C (methane) ⇌ CC(C)C (isobutane) + CCc1cccc(CO)c1: 12
CC(C)CCc1cccc(CO)c1 ⇌ CC(C)CCc1cccc(C=O)c1 + [H][H] (hydrogen): 57
CC(C)CCc1cccc(CO)c1 + O[N+](=O)[O-] (nitric acid) ⇌ CC(C)CCc1ccc([N+](=O)[O-])c(CO)c1 + O (water): -127
CC(C)CCc1cccc(CO)c1 + ClCl (chlorine) ⇌ CC(C)CCc1ccc(Cl)c(CO)c1 + Cl (hydrogen chloride): -124
CC(C)CCc1cccc(CO)c1 + ClCl (chlorine) ⇌ CC(C)CC(Cl)c1cccc(CO)c1 + Cl (hydrogen chloride): -124
CC(C)CCc1cccc(CO)c1 + ClCl (chlorine) ⇌ CC(C)CCc1cc(CO)ccc1Cl + Cl (hydrogen chloride): -125
CC(C)CCc1cccc(CO)c1 + O[N+](=O)[O-] (nitric acid) ⇌ CC(C)CCc1cc(CO)cc([N+](=O)[O-])c1 + O (water): -128